Effects of one substituent (calculated, gas phase, 298.15 K, from a machine-learned potential, ±0.6 kcal/mol):

Bond dissociation enthalpy

substituent: molecule | product | bond dissociation enthalpy (kcal/mol)
- fluoro: CCNS(=O)(=O)c1cccc(F)c1 | CCN[S](=O)=O + Fc1c[c]ccc1 | 84.1
- cyclopropyl: CCNS(=O)(=O)c1cccc(C2CC2)c1 | CCN[S](=O)=O + [c]1cccc(C2CC2)c1 | 85.3
- ethyl: CCNS(=O)(=O)c1cccc(CC)c1 | CCN[S](=O)=O + CCc1c[c]ccc1 | 85.1
- H: CCNS(=O)(=O)c1ccccc1 | CCN[S](=O)=O + [c]1ccccc1 | 84.7
- mercapto: CCNS(=O)(=O)c1cccc(S)c1 | CCN[S](=O)=O + Sc1c[c]ccc1 | 84.5
- nitro: CCNS(=O)(=O)c1cccc([N+](=O)[O-])c1 | CCN[S](=O)=O + O=[N+]([O-])c1c[c]ccc1 | 83.5
- tert-butyl: CCNS(=O)(=O)c1cccc(C(C)(C)C)c1 | CCN[S](=O)=O + CC(C)(C)c1c[c]ccc1 | 85.4
- vinyl: C=Cc1cccc(S(=O)(=O)NCC)c1 | C=Cc1c[c]ccc1 + CCN[S](=O)=O | 84.9
- carboxy: CCNS(=O)(=O)c1cccc(C(=O)O)c1 | CCN[S](=O)=O + O=C(O)c1c[c]ccc1 | 84.3
- bromo: CCNS(=O)(=O)c1cccc(Br)c1 | CCN[S](=O)=O + Brc1c[c]ccc1 | 84.0
- acetyl: CCNS(=O)(=O)c1cccc(C(C)=O)c1 | CCN[S](=O)=O + CC(=O)c1c[c]ccc1 | 84.6
- acetoxy: CCNS(=O)(=O)c1cccc(OC(C)=O)c1 | CCN[S](=O)=O + CC(=O)Oc1c[c]ccc1 | 85.3
- hydroxy: CCNS(=O)(=O)c1cccc(O)c1 | CCN[S](=O)=O + Oc1c[c]ccc1 | 84.8
- formyl: CCNS(=O)(=O)c1cccc(C=O)c1 | CCN[S](=O)=O + O=Cc1c[c]ccc1 | 84.1
- aminomethyl: CCNS(=O)(=O)c1cccc(CN)c1 | CCN[S](=O)=O + NCc1c[c]ccc1 | 85.1
- methylsulfonyl: CCNS(=O)(=O)c1cccc(S(C)(=O)=O)c1 | CCN[S](=O)=O + CS(=O)(=O)c1c[c]ccc1 | 84.4
- methoxy: CCNS(=O)(=O)c1cccc(OC)c1 | CCN[S](=O)=O + COc1c[c]ccc1 | 85.1
- phenyl: CCNS(=O)(=O)c1cccc(-c2ccccc2)c1 | CCN[S](=O)=O + [c]1cccc(-c2ccccc2)c1 | 85.1
- methyl: CCNS(=O)(=O)c1cccc(C)c1 | CCN[S](=O)=O + Cc1c[c]ccc1 | 85.0
- chloro: CCNS(=O)(=O)c1cccc(Cl)c1 | CCN[S](=O)=O + Clc1c[c]ccc1 | 84.0
- trifluoromethyl: CCNS(=O)(=O)c1cccc(C(F)(F)F)c1 | CCN[S](=O)=O + FC(F)(F)c1c[c]ccc1 | 84.1
- carbamoyl: CCNS(=O)(=O)c1cccc(C(N)=O)c1 | CCN[S](=O)=O + NC(=O)c1c[c]ccc1 | 85.1
- cyano: CCNS(=O)(=O)c1cccc(C#N)c1 | CCN[S](=O)=O + N#Cc1c[c]ccc1 | 83.7
- isopropyl: CCNS(=O)(=O)c1cccc(C(C)C)c1 | CCN[S](=O)=O + CC(C)c1c[c]ccc1 | 85.3
- amino: CCNS(=O)(=O)c1cccc(N)c1 | CCN[S](=O)=O + Nc1c[c]ccc1 | 85.3
- methylthio: CCNS(=O)(=O)c1cccc(SC)c1 | CCN[S](=O)=O + CSc1c[c]ccc1 | 85.0
- dimethylamino: CCNS(=O)(=O)c1cccc(N(C)C)c1 | CCN[S](=O)=O + CN(C)c1c[c]ccc1 | 85.6
- ethynyl: C#Cc1cccc(S(=O)(=O)NCC)c1 | C#Cc1c[c]ccc1 + CCN[S](=O)=O | 84.4
- methoxycarbonyl: CCNS(=O)(=O)c1cccc(C(=O)OC)c1 | CCN[S](=O)=O + COC(=O)c1c[c]ccc1 | 84.5
- acetamido: CCNS(=O)(=O)c1cccc(NC(C)=O)c1 | CCN[S](=O)=O + CC(=O)Nc1c[c]ccc1 | 85.0
- hydroxymethyl: CCNS(=O)(=O)c1cccc(CO)c1 | CCN[S](=O)=O + OCc1c[c]ccc1 | 84.8

- H: COC(=O)Cc1ccccc1 | C[O] + O=[C]Cc1ccccc1 | 100.1
- phenyl: O=C(Cc1ccccc1)OCc1ccccc1 | O=[C]Cc1ccccc1 + [O]Cc1ccccc1 | 100.8
- aminomethyl: NCCOC(=O)Cc1ccccc1 | NCC[O] + O=[C]Cc1ccccc1 | 100.7
- methyl: CCOC(=O)Cc1ccccc1 | CC[O] + O=[C]Cc1ccccc1 | 100.2
- methylthio: CSCOC(=O)Cc1ccccc1 | CSC[O] + O=[C]Cc1ccccc1 | 98.2
- amino: NCOC(=O)Cc1ccccc1 | NC[O] + O=[C]Cc1ccccc1 | 99.2
- ethynyl: C#CCOC(=O)Cc1ccccc1 | C#CC[O] + O=[C]Cc1ccccc1 | 99.9
- hydroxy: O=C(Cc1ccccc1)OCO | O=[C]Cc1ccccc1 + [O]CO | 99.0
- methoxy: COCOC(=O)Cc1ccccc1 | COC[O] + O=[C]Cc1ccccc1 | 97.3
- benzyl: O=C(Cc1ccccc1)OCCc1ccccc1 | O=[C]Cc1ccccc1 + [O]CCc1ccccc1 | 102.2
- acetamido: CC(=O)NCOC(=O)Cc1ccccc1 | CC(=O)NC[O] + O=[C]Cc1ccccc1 | 102.3
- vinyl: C=CCOC(=O)Cc1ccccc1 | C=CC[O] + O=[C]Cc1ccccc1 | 100.7
- tert-butyl: CC(C)(C)COC(=O)Cc1ccccc1 | CC(C)(C)C[O] + O=[C]Cc1ccccc1 | 100.4
- chloro: O=C(Cc1ccccc1)OCCl | O=[C]Cc1ccccc1 + [O]CCl | 96.3
- acetyl: CC(=O)COC(=O)Cc1ccccc1 | CC(=O)C[O] + O=[C]Cc1ccccc1 | 100.0
- carboxy: O=C(O)COC(=O)Cc1ccccc1 | [O]CC(=O)O + O=[C]Cc1ccccc1 | 100.8
- cyclopropyl: O=C(Cc1ccccc1)OCC1CC1 | O=[C]Cc1ccccc1 + [O]CC1CC1 | 99.7
- methoxycarbonyl: COC(=O)COC(=O)Cc1ccccc1 | COC(=O)C[O] + O=[C]Cc1ccccc1 | 102.1
- carbamoyl: NC(=O)COC(=O)Cc1ccccc1 | NC(=O)C[O] + O=[C]Cc1ccccc1 | 99.6
- mercapto: O=C(Cc1ccccc1)OCS | O=[C]Cc1ccccc1 + [O]CS | 99.4
- isopropyl: CC(C)COC(=O)Cc1ccccc1 | CC(C)C[O] + O=[C]Cc1ccccc1 | 100.7
- fluoro: O=C(Cc1ccccc1)OCF | O=[C]Cc1ccccc1 + [O]CF | 94.4
- hydroxymethyl: O=C(Cc1ccccc1)OCCO | O=[C]Cc1ccccc1 + [O]CCO | 100.7
- acetoxy: CC(=O)OCOC(=O)Cc1ccccc1 | CC(=O)OC[O] + O=[C]Cc1ccccc1 | 97.9
- bromo: O=C(Cc1ccccc1)OCBr | O=[C]Cc1ccccc1 + [O]CBr | 96.4
- cyano: N#CCOC(=O)Cc1ccccc1 | N#CC[O] + O=[C]Cc1ccccc1 | 100.3
- ethyl: CCCOC(=O)Cc1ccccc1 | CCC[O] + O=[C]Cc1ccccc1 | 100.7
- nitro: O=C(Cc1ccccc1)OC[N+](=O)[O-] | O=[C]Cc1ccccc1 + [O]C[N+](=O)[O-] | 99.0
- trifluoromethyl: O=C(Cc1ccccc1)OCC(F)(F)F | O=[C]Cc1ccccc1 + [O]CC(F)(F)F | 99.9
- dimethylamino: CN(C)COC(=O)Cc1ccccc1 | CN(C)C[O] + O=[C]Cc1ccccc1 | 101.1
- allyl: C=CCCOC(=O)Cc1ccccc1 | C=CCC[O] + O=[C]Cc1ccccc1 | 101.4
- formyl: O=CCOC(=O)Cc1ccccc1 | [O]CC=O + O=[C]Cc1ccccc1 | 100.0
- methylsulfonyl: CS(=O)(=O)COC(=O)Cc1ccccc1 | CS(=O)(=O)C[O] + O=[C]Cc1ccccc1 | 101.7

Proton affinity

substituent: molecule | product | proton affinity (kcal/mol)
- bromo: O=C(O)c1cccc(C(=O)NCBr)c1 | O=C(O)c1cccc(C(=[OH+])NCBr)c1 | 207.4
- methylthio: CSCNC(=O)c1cccc(C(=O)O)c1 | CSCNC(=[OH+])c1cccc(C(=O)O)c1 | 213.2
- tert-butyl: CC(C)(C)CNC(=O)c1cccc(C(=O)O)c1 | CC(C)(C)CNC(=[OH+])c1cccc(C(=O)O)c1 | 218.0
- trifluoromethyl: O=C(O)c1cccc(C(=O)NCC(F)(F)F)c1 | O=C(O)c1cccc(C(=[OH+])NCC(F)(F)F)c1 | 207.2
- nitro: O=C(O)c1cccc(C(=O)NC[N+](=O)[O-])c1 | O=C(O)c1cccc(C(=[OH+])NC[N+](=O)[O-])c1 | 202.1
- methoxycarbonyl: COC(=O)CNC(=O)c1cccc(C(=O)O)c1 | COC(=O)CNC(=[OH+])c1cccc(C(=O)O)c1 | 216.9
- mercapto: O=C(O)c1cccc(C(=O)NCS)c1 | O=C(O)c1cccc(C(=[OH+])NCS)c1 | 210.8
- aminomethyl: NCCNC(=O)c1cccc(C(=O)O)c1 | NCCNC(=[OH+])c1cccc(C(=O)O)c1 | 220.4
- carbamoyl: NC(=O)CNC(=O)c1cccc(C(=O)O)c1 | NC(=O)CNC(=[OH+])c1cccc(C(=O)O)c1 | 220.2
- cyano: N#CCNC(=O)c1cccc(C(=O)O)c1 | N#CCNC(=[OH+])c1cccc(C(=O)O)c1 | 204.3
- acetamido: CC(=O)NCNC(=O)c1cccc(C(=O)O)c1 | CC(=O)NCNC(=[OH+])c1cccc(C(=O)O)c1 | 224.2
- H: CNC(=O)c1cccc(C(=O)O)c1 | CNC(=[OH+])c1cccc(C(=O)O)c1 | 214.6
- acetoxy: CC(=O)OCNC(=O)c1cccc(C(=O)O)c1 | CC(=O)OCNC(=[OH+])c1cccc(C(=O)O)c1 | 219.0
- cyclopropyl: O=C(O)c1cccc(C(=O)NCC2CC2)c1 | O=C(O)c1cccc(C(=[OH+])NCC2CC2)c1 | 217.8
- ethynyl: C#CCNC(=O)c1cccc(C(=O)O)c1 | C#CCNC(=[OH+])c1cccc(C(=O)O)c1 | 212.1
- carboxy: O=C(O)CNC(=O)c1cccc(C(=O)O)c1 | O=C(O)CNC(=[OH+])c1cccc(C(=O)O)c1 | 213.9
- methylsulfonyl: CS(=O)(=O)CNC(=O)c1cccc(C(=O)O)c1 | CS(=O)(=O)CNC(=[OH+])c1cccc(C(=O)O)c1 | 212.4
- hydroxy: O=C(O)c1cccc(C(=O)NCO)c1 | O=C(O)c1cccc(C(=[OH+])NCO)c1 | 210.8
- hydroxymethyl: O=C(O)c1cccc(C(=O)NCCO)c1 | O=C(O)c1cccc(C(=[OH+])NCCO)c1 | 222.6
- isopropyl: CC(C)CNC(=O)c1cccc(C(=O)O)c1 | CC(C)CNC(=[OH+])c1cccc(C(=O)O)c1 | 217.2
- ethyl: CCCNC(=O)c1cccc(C(=O)O)c1 | CCCNC(=[OH+])c1cccc(C(=O)O)c1 | 216.7
- methoxy: COCNC(=O)c1cccc(C(=O)O)c1 | COCNC(=[OH+])c1cccc(C(=O)O)c1 | 215.3
- methyl: CCNC(=O)c1cccc(C(=O)O)c1 | CCNC(=[OH+])c1cccc(C(=O)O)c1 | 216.0
- vinyl: C=CCNC(=O)c1cccc(C(=O)O)c1 | C=CCNC(=[OH+])c1cccc(C(=O)O)c1 | 215.8
- amino: NCNC(=O)c1cccc(C(=O)O)c1 | NCNC(=[OH+])c1cccc(C(=O)O)c1 | 221.7
- chloro: O=C(O)c1cccc(C(=O)NCCl)c1 | O=C(O)c1cccc(C(=[OH+])NCCl)c1 | 207.5
- formyl: O=CCNC(=O)c1cccc(C(=O)O)c1 | O=CCNC(=[OH+])c1cccc(C(=O)O)c1 | 212.9
- acetyl: CC(=O)CNC(=O)c1cccc(C(=O)O)c1 | CC(=O)CNC(=[OH+])c1cccc(C(=O)O)c1 | 215.9
- fluoro: O=C(O)c1cccc(C(=O)NCF)c1 | O=C(O)c1cccc(C(=[OH+])NCF)c1 | 206.5